## Conformers, computed (isolated molecules, atoms numbered as in the SMILES, hydrogens last, ±0.1 kcal/mol)

### NC[C@H]1C[C@H](C=O)CC[C@H]1S

| conformer | shape | ΔE (kcal/mol) |
| --- | --- | --- |
| 1 | H12-N1-C2-C3 -164°; N1-C2-C3-C4 -177°; C4-C5-C6-O7 -133°; C9-C10-S11-H26 -58°; C2 on C3 equatorial; C6 on C5 axial; S11 on C10 axial | 0.00 |
| 2 | H12-N1-C2-C3 62°; N1-C2-C3-C4 178°; C4-C5-C6-O7 -131°; C9-C10-S11-H26 -167°; C2 on C3 equatorial; C6 on C5 axial; S11 on C10 axial | 0.80 |
| 3 | H12-N1-C2-C3 67°; N1-C2-C3-C4 58°; C4-C5-C6-O7 -122°; C9-C10-S11-H26 -69°; C2 on C3 axial; C6 on C5 equatorial; S11 on C10 equatorial | 1.38 |
| 4 | H12-N1-C2-C3 71°; N1-C2-C3-C4 -42°; C4-C5-C6-O7 5°; C9-C10-S11-H26 -153°; C2 on C3 equatorial; C6 on C5 axial; S11 on C10 axial | 2.69 |
| 5 | H12-N1-C2-C3 -80°; N1-C2-C3-C4 -69°; C4-C5-C6-O7 -122°; C9-C10-S11-H26 -57°; C2 on C3 axial; C6 on C5 equatorial; S11 on C10 equatorial | 2.84 |

### NC[C@H]1C[C@H](C=O)CC[C@@H]1S

| conformer | shape | ΔE (kcal/mol) |
| --- | --- | --- |
| 1 | H12-N1-C2-C3 163°; N1-C2-C3-C4 -69°; C4-C5-C6-O7 -133°; C9-C10-S11-H26 52°; C2 on C3 equatorial; C6 on C5 axial; S11 on C10 equatorial | 0.00 |
| 2 | H12-N1-C2-C3 64°; N1-C2-C3-C4 58°; C4-C5-C6-O7 4°; C9-C10-S11-H26 -61°; C2 on C3 equatorial; C6 on C5 axial; S11 on C10 equatorial | 1.06 |
| 3 | H12-N1-C2-C3 56°; N1-C2-C3-C4 60°; C4-C5-C6-O7 9°; C9-C10-S11-H26 164°; C2 on C3 equatorial; C6 on C5 axial; S11 on C10 equatorial | 1.52 |
| 4 | H12-N1-C2-C3 -66°; N1-C2-C3-C4 176°; C4-C5-C6-O7 0°; C9-C10-S11-H26 -67°; C2 on C3 axial; C6 on C5 equatorial; S11 on C10 axial | 1.77 |
| 5 | H12-N1-C2-C3 58°; N1-C2-C3-C4 151°; C4-C5-C6-O7 6°; C9-C10-S11-H26 -63°; C2 on C3 equatorial; C6 on C5 axial; S11 on C10 equatorial | 1.77 |

### NC[C@H]1C[C@@H](C=O)CC[C@H]1S

| conformer | shape | ΔE (kcal/mol) |
| --- | --- | --- |
| 1 | H12-N1-C2-C3 -66°; N1-C2-C3-C4 -176°; C4-C5-C6-O7 126°; C9-C10-S11-H26 -158°; C2 on C3 equatorial; C6 on C5 equatorial; S11 on C10 axial | 0.00 |
| 2 | H12-N1-C2-C3 -169°; N1-C2-C3-C4 66°; C4-C5-C6-O7 123°; C9-C10-S11-H26 59°; C2 on C3 equatorial; C6 on C5 equatorial; S11 on C10 axial | 0.87 |
| 3 | H12-N1-C2-C3 67°; N1-C2-C3-C4 -177°; C4-C5-C6-O7 127°; C9-C10-S11-H26 -56°; C2 on C3 equatorial; C6 on C5 equatorial; S11 on C10 axial | 1.07 |
| 4 | H12-N1-C2-C3 -169°; N1-C2-C3-C4 177°; C4-C5-C6-O7 -3°; C9-C10-S11-H26 -167°; C2 on C3 equatorial; C6 on C5 equatorial; S11 on C10 axial | 1.15 |
| 5 | H12-N1-C2-C3 -75°; N1-C2-C3-C4 67°; C4-C5-C6-O7 -1°; C9-C10-S11-H26 -57°; C2 on C3 equatorial; C6 on C5 equatorial; S11 on C10 axial | 1.55 |

### NC[C@H]1C[C@@H](C=O)CC[C@@H]1S

| conformer | shape | ΔE (kcal/mol) |
| --- | --- | --- |
| 1 | H12-N1-C2-C3 82°; N1-C2-C3-C4 -64°; C4-C5-C6-O7 0°; C9-C10-S11-H26 -59°; C2 on C3 equatorial; C6 on C5 equatorial; S11 on C10 equatorial | 0.00 |
| 2 | H12-N1-C2-C3 -171°; N1-C2-C3-C4 62°; C4-C5-C6-O7 122°; C9-C10-S11-H26 164°; C2 on C3 equatorial; C6 on C5 equatorial; S11 on C10 equatorial | 0.85 |
| 3 | H12-N1-C2-C3 88°; N1-C2-C3-C4 -63°; C4-C5-C6-O7 122°; C9-C10-S11-H26 50°; C2 on C3 equatorial; C6 on C5 equatorial; S11 on C10 equatorial | 0.87 |
| 4 | H12-N1-C2-C3 -63°; N1-C2-C3-C4 161°; C4-C5-C6-O7 3°; C9-C10-S11-H26 -163°; C2 on C3 equatorial; C6 on C5 equatorial; S11 on C10 equatorial | 1.51 |
| 5 | H12-N1-C2-C3 -59°; N1-C2-C3-C4 62°; C4-C5-C6-O7 -116°; C9-C10-S11-H26 -58°; C2 on C3 equatorial; C6 on C5 equatorial; S11 on C10 equatorial | 1.78 |

### CC(=O)O[C@H](F)CC#N

| conformer | shape | ΔE (kcal/mol) |
| --- | --- | --- |
| 1 | C1-C2-O4-C5 180°; C2-O4-C5-F6 -87°; O4-C5-C7-C8 -65° | 0.00 |
| 2 | C1-C2-O4-C5 177°; C2-O4-C5-F6 -83°; O4-C5-C7-C8 -179° | 0.88 |
| 3 | C1-C2-O4-C5 177°; C2-O4-C5-F6 -81°; O4-C5-C7-C8 56° | 1.02 |
| 4 | C1-C2-O4-C5 177°; C2-O4-C5-F6 -159°; O4-C5-C7-C8 53° | 1.60 |
| 5 | C1-C2-O4-C5 175°; C2-O4-C5-F6 -155°; O4-C5-C7-C8 179° | 1.72 |

### C#Cc1coc(NC(=O)CCSc2ccnc3nccnc23)c1F

| conformer | shape | ΔE (kcal/mol) |
| --- | --- | --- |
| 1 | O5-C6-N7-C8 -72°; C6-N7-C8-O9 -7°; N7-C8-C10-C11 -93°; C8-C10-C11-S12 68°; C10-C11-S12-C13 77°; hydrogen bond N7-H···N21 1.99 Å | 0.00 |
| 2 | O5-C6-N7-C8 120°; C6-N7-C8-O9 -6°; N7-C8-C10-C11 -92°; C8-C10-C11-S12 70°; C10-C11-S12-C13 74°; hydrogen bond N7-H···N21 1.98 Å | 0.13 |
| 3 | O5-C6-N7-C8 -106°; C6-N7-C8-O9 8°; N7-C8-C10-C11 93°; C8-C10-C11-S12 -68°; C10-C11-S12-C13 -77°; hydrogen bond N7-H···N21 2.00 Å | 0.14 |
| 4 | O5-C6-N7-C8 -76°; C6-N7-C8-O9 4°; N7-C8-C10-C11 14°; C8-C10-C11-S12 70°; C10-C11-S12-C13 -159°; hydrogen bond N7-H···N21 1.98 Å | 0.20 |
| 5 | O5-C6-N7-C8 -136°; C6-N7-C8-O9 6°; N7-C8-C10-C11 95°; C8-C10-C11-S12 -74°; C10-C11-S12-C13 86° | 2.03 |